# Reaction enthalpies from bond strengths, computed (isolated molecules, 298.15 K, bond dissociation enthalpies in kJ/mol, from a machine-learned potential, ±3 kJ/mol)

O=Cc1cccc(C=CCc2ccccc2)c1 + OO (hydrogen peroxide) → O=Cc1cccc(O)c1 + OC=CCc1ccccc1
Broken: C-C in O=Cc1cccc(C=CCc2ccccc2)c1 492, O-O in OO (hydrogen peroxide) 210
Formed: C-O in O=Cc1cccc(O)c1 469, C-O in OC=CCc1ccccc1 459
ΔH = 702 - 928 = -226 kJ/mol